# Deprotonation enthalpies, computed (gas phase, 298.15 K, ±0.4 kcal/mol)

## CCCNCCN

{"ion_formed": "CCC[N-]CCN", "atom": "N", "deprotonation_enthalpy_kcal_per_mol": 383.4}
{"ion_formed": "CCCNCC[NH-]", "atom": "N", "deprotonation_enthalpy_kcal_per_mol": 391.1}

## CC(=O)OCC(=O)OO

{"ion_formed": "CC(=O)OCC(=O)O[O-]", "atom": "O", "deprotonation_enthalpy_kcal_per_mol": 346.0}
{"ion_formed": "CC(=O)O[CH-]C(=O)OO", "atom": "C", "deprotonation_enthalpy_kcal_per_mol": 352.1}
{"ion_formed": "[CH2-]C(=O)OCC(=O)OO", "atom": "C", "deprotonation_enthalpy_kcal_per_mol": 361.1}

## CCC=CC(C)=O

{"ion_formed": "[CH2-]C(=O)C=CCC", "atom": "C", "deprotonation_enthalpy_kcal_per_mol": 365.5}